# Bond strengths of FC(F)(F)c1cc2cccc(C(F)(F)F)c2[nH]1 (computed, isolated molecules, 298.15 K, ±3 kJ/mol)

| bond | radicals formed | bond dissociation enthalpy (kJ/mol) |
| --- | --- | --- |
| N-H | FC(F)(F)C1=Cc2cccc(C(F)(F)F)c2[N]1 + [H] (hydrogen atom) | 406 |
| C-C | FC(F)(F)c1cc2ccc[c]c2[nH]1 + F[C](F)F | 464 |
| C-H | FC(F)(F)c1cc2[c]ccc(C(F)(F)F)c2[nH]1 + [H] (hydrogen atom) | 476 |
| C-H | FC(F)(F)c1cc2c[c]cc(C(F)(F)F)c2[nH]1 + [H] (hydrogen atom) | 477 |
| C-C | F[C](F)F + FC(F)(F)c1cccc2c[c][nH]c12 | 478 |
| C-H | FC(F)(F)c1cc2cc[c]c(C(F)(F)F)c2[nH]1 + [H] (hydrogen atom) | 478 |
| C-F | [F] (fluorine atom) + F[C](F)c1cc2cccc(C(F)(F)F)c2[nH]1 | 491 |
| C-F | F[C](F)c1cccc2cc(C(F)(F)F)[nH]c12 + [F] (fluorine atom) | 491 |
| C-H | FC(F)(F)c1[c]c2cccc(C(F)(F)F)c2[nH]1 + [H] (hydrogen atom) | 507 |